Computed bond dissociation enthalpy by substituent (isolated molecules, 298.15 K, from a machine-learned potential, ±0.5 kcal/mol)

substituent	molecule	product	bond dissociation enthalpy (kcal/mol)
bromo	O=C1CC(Br)CCN1Cl	O=C1CC(Br)[CH]CN1Cl + [H]	97.9
methylsulfonyl	CS(=O)(=O)C1CCN(Cl)C(=O)C1	CS(=O)(=O)C1[CH]CN(Cl)C(=O)C1 + [H]	99.3
acetyl	CC(=O)C1CCN(Cl)C(=O)C1	CC(=O)C1[CH]CN(Cl)C(=O)C1 + [H]	99.9
isopropyl	CC(C)C1CCN(Cl)C(=O)C1	CC(C)C1[CH]CN(Cl)C(=O)C1 + [H]	100.0
ethyl	CCC1CCN(Cl)C(=O)C1	CCC1[CH]CN(Cl)C(=O)C1 + [H]	100.5
phenyl	O=C1CC(c2ccccc2)CCN1Cl	O=C1CC(c2ccccc2)[CH]CN1Cl + [H]	100.6
cyclopropyl	O=C1CC(C2CC2)CCN1Cl	O=C1CC(C2CC2)[CH]CN1Cl + [H]	100.7
nitro	O=C1CC([N+](=O)[O-])CCN1Cl	O=C1CC([N+](=O)[O-])[CH]CN1Cl + [H]	100.9
formyl	O=CC1CCN(Cl)C(=O)C1	O=CC1[CH]CN(Cl)C(=O)C1 + [H]	101.0
ethynyl	C#CC1CCN(Cl)C(=O)C1	C#CC1[CH]CN(Cl)C(=O)C1 + [H]	101.2
acetoxy	CC(=O)OC1CCN(Cl)C(=O)C1	CC(=O)OC1[CH]CN(Cl)C(=O)C1 + [H]	101.4
methoxy	COC1CCN(Cl)C(=O)C1	COC1[CH]CN(Cl)C(=O)C1 + [H]	102.2

substituent	molecule	product	bond dissociation enthalpy (kcal/mol)
acetamido	CCCN(C)C(=O)CNC(C)=O	CCCN(C)C(=O)[CH]NC(C)=O + [H]	84.9
ethynyl	C#CCC(=O)N(C)CCC	C#C[CH]C(=O)N(C)CCC + [H]	87.9
methoxy	CCCN(C)C(=O)COC	CCCN(C)C(=O)[CH]OC + [H]	90.0
cyano	CCCN(C)C(=O)CC#N	CCCN(C)C(=O)[CH]C#N + [H]	92.2
carboxy	CCCN(C)C(=O)CC(=O)O	CCCN(C)C(=O)[CH]C(=O)O + [H]	93.3
chloro	CCCN(C)C(=O)CCl	CCCN(C)C(=O)[CH]Cl + [H]	94.0
methyl	CCCN(C)C(=O)CC	C[CH]C(=O)N(C)CCC + [H]	94.2
ethyl	CCCC(=O)N(C)CCC	CC[CH]C(=O)N(C)CCC + [H]	94.8
isopropyl	CCCN(C)C(=O)CC(C)C	CCCN(C)C(=O)[CH]C(C)C + [H]	94.8
benzyl	CCCN(C)C(=O)CCc1ccccc1	CCCN(C)C(=O)[CH]Cc1ccccc1 + [H]	95.3
hydroxymethyl	CCCN(C)C(=O)CCO	CCCN(C)C(=O)[CH]CO + [H]	96.6
methylsulfonyl	CCCN(C)C(=O)CS(C)(=O)=O	CCCN(C)C(=O)[CH]S(C)(=O)=O + [H]	101.2

substituent	molecule	product	bond dissociation enthalpy (kcal/mol)
H	CP(C)CNC(=O)CN	[CH2]P(C)C + [NH]C(=O)CN	92.1
4-methylphenyl	Cc1ccc(C(N)C(=O)NCP(C)C)cc1	Cc1ccc(C(N)C([NH])=O)cc1 + [CH2]P(C)C	92.6
trifluoromethyl	CP(C)CNC(=O)C(N)C(F)(F)F	[CH2]P(C)C + [NH]C(=O)C(N)C(F)(F)F	93.3
methoxymethyl	COCC(N)C(=O)NCP(C)C	COCC(N)C([NH])=O + [CH2]P(C)C	93.6
4-chlorophenyl	CP(C)CNC(=O)C(N)c1ccc(Cl)cc1	[CH2]P(C)C + [NH]C(=O)C(N)c1ccc(Cl)cc1	94.6
aminomethyl	CP(C)CNC(=O)C(N)CN	[CH2]P(C)C + [NH]C(=O)C(N)CN	95.1